Tautomeric equilibria, computed (isolated molecules, 298.15 K, from a machine-learned potential, ±1.7 kJ/mol):

tautomer A	tautomer B	ΔH (A to B) (kJ/mol)	ΔG (A to B) (kJ/mol)
C=CC=CC(=O)C1CO1	C=CC=CC(O)=C1CO1	78.8	77.8